# Conformers (computed, isolated molecules, atoms numbered as in the SMILES, hydrogens last, machine-learned potential, ±0.4 kJ/mol)

## C[S@](=O)/C=C\C=N\c1ccccc1

conformer: shape, ΔE (kJ/mol)
- 1: C1-S2-C4-C5 124°; C4-C5-C6-N7 -175°; C6-N7-C8-C9 148°, 0.00
- 2: C1-S2-C4-C5 120°; C4-C5-C6-N7 179°; C6-N7-C8-C9 -146°, 0.40
- 3: C1-S2-C4-C5 -110°; C4-C5-C6-N7 177°; C6-N7-C8-C9 -40°, 3.51
- 4: C1-S2-C4-C5 -96°; C4-C5-C6-N7 22°; C6-N7-C8-C9 -140°, 4.29

## C=C[C@H](OC/C=C/[SiH3])[S@](C)=O

- 1: C1-C2-C3-O4 -5°; C2-C3-O4-C5 153°; C3-O4-C5-C6 174°; O4-C5-C6-C7 -2°; C2-C3-S9-C10 57°, 0.00
- 2: C1-C2-C3-O4 -133°; C2-C3-O4-C5 150°; C3-O4-C5-C6 -79°; O4-C5-C6-C7 -4°; C2-C3-S9-C10 -71°, 1.14
- 3: C1-C2-C3-O4 -133°; C2-C3-O4-C5 151°; C3-O4-C5-C6 -69°; O4-C5-C6-C7 124°; C2-C3-S9-C10 -71°, 3.32
- 4: C1-C2-C3-O4 4°; C2-C3-O4-C5 89°; C3-O4-C5-C6 -177°; O4-C5-C6-C7 128°; C2-C3-S9-C10 64°, 4.20

## C=C[C@H](OC/C=C/[SiH3])[S@@](C)=O

- 1: C1-C2-C3-O4 -1°; C2-C3-O4-C5 153°; C3-O4-C5-C6 174°; O4-C5-C6-C7 -2°; C2-C3-S9-C10 74°, 0.00
- 2: C1-C2-C3-O4 7°; C2-C3-O4-C5 88°; C3-O4-C5-C6 80°; O4-C5-C6-C7 6°; C2-C3-S9-C10 78°, 1.91
- 3: C1-C2-C3-O4 0°; C2-C3-O4-C5 153°; C3-O4-C5-C6 -176°; O4-C5-C6-C7 -128°; C2-C3-S9-C10 73°, 2.20
- 4: C1-C2-C3-O4 -157°; C2-C3-O4-C5 154°; C3-O4-C5-C6 -178°; O4-C5-C6-C7 -1°; C2-C3-S9-C10 65°, 3.63
- 5: C1-C2-C3-O4 -160°; C2-C3-O4-C5 155°; C3-O4-C5-C6 -174°; O4-C5-C6-C7 -126°; C2-C3-S9-C10 66°, 5.51

## NCNS(=O)(=O)c1nnn[nH]1

- 1: H12-N1-C2-N3 155°; N1-C2-N3-S4 101°; C2-N3-S4-O5 179°; N3-S4-C7-N8 50°, 0.00
- 2: H12-N1-C2-N3 -76°; N1-C2-N3-S4 -60°; C2-N3-S4-O5 -175°; N3-S4-C7-N8 54°, 6.62
- 3: H12-N1-C2-N3 85°; N1-C2-N3-S4 87°; C2-N3-S4-O5 26°; N3-S4-C7-N8 -147°; hydrogen bond N11-H···N1 1.93 Å, 7.00
- 4: H12-N1-C2-N3 -67°; N1-C2-N3-S4 -147°; C2-N3-S4-O5 46°; N3-S4-C7-N8 -29°, 7.67
- 5: H12-N1-C2-N3 78°; N1-C2-N3-S4 -157°; C2-N3-S4-O5 178°; N3-S4-C7-N8 -3°, 10.71

## NC(=O)c1oc(C(F)(F)F)nc1[C@H](NO)c1cnc[nH]1

- 1: H21-N1-C2-O3 179°; N1-C2-C4-O5 -6°; O5-C6-C7-F8 169°; N11-C12-C13-N14 18°; C12-C13-N14-O15 66°; hydrogen bond N20-H···O3 2.01 Å, 0.00
- 2: H21-N1-C2-O3 176°; N1-C2-C4-O5 18°; O5-C6-C7-F8 -56°; N11-C12-C13-N14 -131°; C12-C13-N14-O15 70°; hydrogen bond N20-H···O3 1.87 Å, 0.72
- 3: H21-N1-C2-O3 -6°; N1-C2-C4-O5 -156°; O5-C6-C7-F8 -57°; N11-C12-C13-N14 78°; C12-C13-N14-O15 73°; hydrogen bond N1-H···O15 2.02 Å; hydrogen bond N20-H···N11 2.23 Å, 1.08
- 4: H21-N1-C2-O3 2°; N1-C2-C4-O5 9°; O5-C6-C7-F8 -55°; N11-C12-C13-N14 103°; C12-C13-N14-O15 -52°, 4.22
- 5: H21-N1-C2-O3 157°; N1-C2-C4-O5 178°; O5-C6-C7-F8 -180°; N11-C12-C13-N14 -135°; C12-C13-N14-O15 72°, 7.90

## C=CCC(=O)C(=O)COC(F)(F)F

- 1: C1-C2-C3-C4 -106°; C2-C3-C4-O5 112°; C3-C4-C6-O7 -9°; C4-C6-C8-O9 179°; C6-C8-O9-C10 95°, 0.00
- 2: C1-C2-C3-C4 -103°; C2-C3-C4-O5 -92°; C3-C4-C6-O7 11°; C4-C6-C8-O9 -179°; C6-C8-O9-C10 -178°, 0.01
- 3: C1-C2-C3-C4 -126°; C2-C3-C4-O5 -4°; C3-C4-C6-O7 0°; C4-C6-C8-O9 179°; C6-C8-O9-C10 97°, 0.18
- 4: C1-C2-C3-C4 -107°; C2-C3-C4-O5 111°; C3-C4-C6-O7 -6°; C4-C6-C8-O9 179°; C6-C8-O9-C10 178°, 0.21
- 5: C1-C2-C3-C4 -128°; C2-C3-C4-O5 -5°; C3-C4-C6-O7 0°; C4-C6-C8-O9 -179°; C6-C8-O9-C10 -97°, 0.21